Calculated reaction thermochemistry (isolated molecules, 298.15 K, ±0.5 to 1 kcal/mol):

reaction                                                                                                   reaction enthalpy (kcal/mol)  ΔG (kcal/mol)
O=NOC1CCCO1 + ClCl → O=NOC1CC(Cl)CO1 + Cl                                                                  -28.7                         -27.9
O=NOC1CCCO1 + ClCl → O=NOC1(Cl)CCCO1 + Cl                                                                  -29.7                         -29.1
O=S(=O)(NCCO)c1cccc(C(F)(F)F)c1 + ClCl → O=S(=O)(NCC(O)Cl)c1cccc(C(F)(F)F)c1 + Cl                          -34.4                         -33.1
O=S(=O)(NCCO)c1cccc(C(F)(F)F)c1 + C → CCO + CNS(=O)(=O)c1cccc(C(F)(F)F)c1                                  5.2                           2.4
O=C(O)CC(O)CF + C → CC(O)CC(=O)O + CF                                                                      4.6                           3.4
O=C(O)CC(O)CF → O=C(O)C=CCF + O                                                                            12.2                          0.7
O=Cc1cccc2ccc(C(F)(F)F)cc12 + ClCl → O=Cc1cccc2cc(Cl)c(C(F)(F)F)cc12 + Cl                                  -25.7                         -25.0
O=Cc1cccc2ccc(C(F)(F)F)cc12 + NO → ON=Cc1cccc2ccc(C(F)(F)F)cc12 + O                                        -12.5                         -11.1
O=C(CCc1ccccc1)NCCl + O → O=C(CCc1ccccc1)NCO + Cl                                                          0.9                           1.9
O=C(CCc1ccccc1)NCCl + O[N+](=O)[O-] → O=C(CCc1ccccc1[N+](=O)[O-])NCCl + O                                  -29.2                         -27.2
C#Cc1cccc(Cl)c1 + ClCl → C#Cc1cc(Cl)ccc1Cl + Cl                                                            -27.6                         -27.1
C#Cc1cccc(Cl)c1 + ClCl → C#Cc1ccc(Cl)c(Cl)c1 + Cl                                                          -27.0                         -26.5
NCc1ccc2nc(CO)[nH]c2c1 + ClCl → NCc1ccc2nc(C(O)Cl)[nH]c2c1 + Cl                                            -33.1                         -31.9
NCc1ccc2nc(CO)[nH]c2c1 + ClCl → NCc1ccc2nc(CO)[nH]c2c1Cl + Cl                                              -30.6                         -29.7
O=C(S)Cc1ccc([N+](=O)[O-])cc1 + C → CCc1ccc([N+](=O)[O-])cc1 + O=CS                                        8.3                           5.9
O=C(S)Cc1ccc([N+](=O)[O-])cc1 + ClCl → O=C(S)C(Cl)c1ccc([N+](=O)[O-])cc1 + Cl                              -24.4                         -23.6
O=C1CCC(C(=O)O)CC1S → O=C1CCCCC1S + O=C=O                                                                  -6.5                          -17.1
O=C1CCC(C(=O)O)CC1S + C → CC1CCC(=O)C(S)C1 + O=CO                                                          7.9                           6.0
[N-]=[N+]=NC(=O)c1ccc(-c2ccccc2)cc1 + O[N+](=O)[O-] → [N-]=[N+]=NC(=O)c1ccc(-c2ccccc2)cc1[N+](=O)[O-] + O  -21.9                         -20.4
[N-]=[N+]=NC(=O)c1ccc(-c2ccccc2)cc1 + C#C → O=C(c1ccc(-c2ccccc2)cc1)n1ccnn1                                -56.6                         -43.7
N#CCCPO + O → NC(=O)CCPO                                                                                   -18.7                         -6.8
N#CCCPO + ClCl → N#CC(Cl)CPO + Cl                                                                          -24.2                         -23.5
CCCCc1cccs1 + O[N+](=O)[O-] → CCCCc1sccc1[N+](=O)[O-] + O                                                  -29.7                         -28.0
CCCCc1cccs1 + C → CC + CCCc1cccs1                                                                          2.7                           2.0